Computed geometry (isolated molecules, Å, at the energy minimum):

13
C4H6N2O
O 0.822 2.475 -0.091
C 1.060 1.230 -0.710
H 0.879 1.324 -1.783
H 0.580 -1.709 -1.347
H 2.109 0.952 -0.578
H 0.185 2.319 0.614
C 0.067 -1.201 -0.550
N -1.238 -0.735 1.138
N -0.606 0.421 0.873
C 0.190 0.147 -0.153
C -0.865 -1.734 0.309
H -1.283 -2.720 0.392
H -1.903 -0.769 1.886
SMILES: OCc1cc[nH]n1